## Conformers, computed (isolated molecules, atoms numbered as in the SMILES, hydrogens last, from a machine-learned potential, ±0.1 kcal/mol)

### C=CC[C@@H]1O[C@@H]1C(F)F

conformer: shape, ΔE (kcal/mol)
1: C1-C2-C3-C4 114°; C2-C3-C4-O5 159°; O5-C6-C7-F8 90°, 0.00
2: C1-C2-C3-C4 -119°; C2-C3-C4-O5 -78°; O5-C6-C7-F8 89°, 0.25
3: C1-C2-C3-C4 12°; C2-C3-C4-O5 -79°; O5-C6-C7-F8 -152°, 0.52
4: C1-C2-C3-C4 -10°; C2-C3-C4-O5 159°; O5-C6-C7-F8 -165°, 0.56
5: C1-C2-C3-C4 113°; C2-C3-C4-O5 151°; O5-C6-C7-F8 -168°, 1.65

### C=CC[C@@H]1O[C@H]1C(F)F

1: C1-C2-C3-C4 -120°; C2-C3-C4-O5 -76°; O5-C6-C7-F8 159°, 0.00
2: C1-C2-C3-C4 117°; C2-C3-C4-O5 157°; O5-C6-C7-F8 -83°, 0.08
3: C1-C2-C3-C4 119°; C2-C3-C4-O5 41°; O5-C6-C7-F8 159°, 0.08
4: C1-C2-C3-C4 -10°; C2-C3-C4-O5 159°; O5-C6-C7-F8 157°, 0.17
5: C1-C2-C3-C4 -119°; C2-C3-C4-O5 -77°; O5-C6-C7-F8 173°, 0.54

### C=CC[C@@H]1O[C@@H]1C(N)=O

1: C1-C2-C3-C4 116°; C2-C3-C4-O5 155°; O5-C6-C7-N8 7°; C6-C7-N8-H17 2°, 0.00
2: C1-C2-C3-C4 -120°; C2-C3-C4-O5 -74°; O5-C6-C7-N8 3°; C6-C7-N8-H17 7°, 0.37
3: C1-C2-C3-C4 11°; C2-C3-C4-O5 -77°; O5-C6-C7-N8 2°; C6-C7-N8-H17 175°, 0.48
4: C1-C2-C3-C4 -107°; C2-C3-C4-O5 166°; O5-C6-C7-N8 2°; C6-C7-N8-H17 7°, 0.77

### C=CC[C@@H]1O[C@H]1C(N)=O

1: C1-C2-C3-C4 -119°; C2-C3-C4-O5 -76°; O5-C6-C7-N8 8°; C6-C7-N8-H17 -13°, 0.00
2: C1-C2-C3-C4 117°; C2-C3-C4-O5 159°; O5-C6-C7-N8 8°; C6-C7-N8-H17 -176°, 0.06
3: C1-C2-C3-C4 -13°; C2-C3-C4-O5 157°; O5-C6-C7-N8 5°; C6-C7-N8-H17 -11°, 0.14
4: C1-C2-C3-C4 117°; C2-C3-C4-O5 41°; O5-C6-C7-N8 8°; C6-C7-N8-H17 -175°, 0.18
5: C1-C2-C3-C4 115°; C2-C3-C4-O5 -81°; O5-C6-C7-N8 8°; C6-C7-N8-H17 -13°, 0.50

### C=CC[C@@H]1O[C@@H]1[C@@H]1CO1

1: C1-C2-C3-C4 -114°; C2-C3-C4-O5 152°; O5-C6-C7-C8 34°, 0.00
2: C1-C2-C3-C4 112°; C2-C3-C4-O5 151°; O5-C6-C7-C8 31°, 0.02
3: C1-C2-C3-C4 -120°; C2-C3-C4-O5 -77°; O5-C6-C7-C8 34°, 0.22
4: C1-C2-C3-C4 115°; C2-C3-C4-O5 154°; O5-C6-C7-C8 170°, 0.25
5: C1-C2-C3-C4 -119°; C2-C3-C4-O5 162°; O5-C6-C7-C8 173°, 0.46

### C=CC[C@@H]1O[C@@H]1[C@H]1CO1

1: C1-C2-C3-C4 116°; C2-C3-C4-O5 151°; O5-C6-C7-C8 120°, 0.00
2: C1-C2-C3-C4 -119°; C2-C3-C4-O5 -77°; O5-C6-C7-C8 113°, 0.35
3: C1-C2-C3-C4 -14°; C2-C3-C4-O5 153°; O5-C6-C7-C8 108°, 0.37
4: C1-C2-C3-C4 116°; C2-C3-C4-O5 -82°; O5-C6-C7-C8 116°, 0.91